Bond lengths and angles, calculated (gas phase, atoms numbered as in the SMILES, hydrogens last)

N#Cc1ccc(/C=C\C=C/C(F)F)cc1:

bond: length (Å)
- N1#C2: 1.158
- C2-C3: 1.434
- C3:C4: 1.395
- C4:C5: 1.387
- C5:C6: 1.399
- C6-C7: 1.469
- C7=C8: 1.347
- C8-C9: 1.454
- C9=C10: 1.341
- C10-C11: 1.486
- C11-F12: 1.363
- C11-F13: 1.362
- C6:C14: 1.400
- C14:C15: 1.385
- C15:C3: 1.397

angle: value (degrees)
- N1-C2-C3: 179.9
- C2-C3-C4: 120.0
- C2-C3-C15: 120.0
- C4-C3-C15: 120.1
- C3-C4-C5: 119.8
- C4-C5-C6: 120.8
- C5-C6-C7: 122.3
- C5-C6-C14: 118.6
- C7-C6-C14: 119.0
- C6-C7-C8: 127.0
- C7-C8-C9: 125.4
- C8-C9-C10: 126.2
- C9-C10-C11: 125.4
- C10-C11-F12: 109.6

NNc1ccccc1SCc1cc(N(N)C(=O)O)c[nH]1:

bond: length (Å)
- N1-N2: 1.415
- N2-C3: 1.402
- C3:C4: 1.394
- C4:C5: 1.391
- C5:C6: 1.388
- C6:C7: 1.391
- C7:C8: 1.392
- C8-S9: 1.765
- S9-C10: 1.849
- C10-C11: 1.478
- C11:C12: 1.377
- C12:C13: 1.421
- C13-N14: 1.404
- N14-N15: 1.400
- N14-C16: 1.386
- C16=O17: 1.202
- C16-O18: 1.340
- C13:C19: 1.381
- C19:N20: 1.370
- C8:C3: 1.408
- N20:C11: 1.364

angle: value (degrees)
- N1-N2-C3: 119.0
- N2-C3-C4: 121.8
- N2-C3-C8: 118.8
- C4-C3-C8: 119.2
- C3-C4-C5: 120.3
- C4-C5-C6: 120.6
- C5-C6-C7: 119.3
- C6-C7-C8: 120.9
- C7-C8-S9: 118.9
- C7-C8-C3: 119.6
- S9-C8-C3: 121.5
- C8-S9-C10: 102.4
- S9-C10-C11: 113.5
- C10-C11-C12: 131.0

O=S(=O)(Nc1ccnc2cc[nH]c12)[C@H]1CC[C@H]2CCNC[C@H]2CC1:

bond: length (Å)
- O1=S2: 1.432
- S2=O3: 1.428
- S2-N4: 1.650
- N4-C5: 1.414
- C5:C6: 1.389
- C6:C7: 1.401
- C7:N8: 1.326
- N8:C9: 1.343
- C9:C10: 1.427
- C10:C11: 1.367
- C11:N12: 1.373
- N12:C13: 1.368
- S2-C14: 1.794
- C14-C15: 1.534
- C15-C16: 1.531
- C16-C17: 1.537
- C17-C18: 1.530
- C18-C19: 1.523
- C19-N20: 1.459
- N20-C21: 1.455
- C21-C22: 1.534
- C22-C23: 1.534
- C23-C24: 1.528
- C13:C5: 1.395
- C24-C14: 1.535
- C13:C9: 1.421
- C22-C17: 1.536

angle: value (degrees)
- O1-S2-O3: 119.2
- O1-S2-N4: 108.2
- O1-S2-C14: 106.3
- O3-S2-N4: 104.5
- O3-S2-C14: 111.9
- N4-S2-C14: 106.1
- S2-N4-C5: 125.5
- N4-C5-C6: 119.3
- N4-C5-C13: 124.9
- C6-C5-C13: 115.7
- C5-C6-C7: 120.7
- C6-C7-N8: 124.7
- C7-N8-C9: 115.1
- N8-C9-C10: 128.7

C=CCC/N=C\OC:

bond: length (Å)
- C1=C2: 1.332
- C2-C3: 1.495
- C3-C4: 1.531
- C4-N5: 1.455
- N5=C6: 1.259
- C6-O7: 1.357
- O7-C8: 1.422

angle: value (degrees)
- C1-C2-C3: 124.3
- C2-C3-C4: 112.7
- C3-C4-N5: 109.9
- C4-N5-C6: 118.3
- N5-C6-O7: 124.9
- C6-O7-C8: 114.2

O=Cc1nc(C(=O)C(F)F)cn1[C@H](O)[C@H]1CCOC1:

bond: length (Å)
- O1=C2: 1.218
- C2-C3: 1.457
- C3:N4: 1.321
- N4:C5: 1.360
- C5-C6: 1.465
- C6=O7: 1.213
- C6-C8: 1.530
- C8-F9: 1.351
- C8-F10: 1.352
- C5:C11: 1.385
- C11:N12: 1.351
- N12-C13: 1.478
- C13-O14: 1.385
- C13-C15: 1.529
- C15-C16: 1.541
- C16-C17: 1.542
- C17-O18: 1.425
- O18-C19: 1.416
- N12:C3: 1.378
- C19-C15: 1.525

angle: value (degrees)
- O1-C2-C3: 125.6
- C2-C3-N4: 120.8
- C2-C3-N12: 127.4
- N4-C3-N12: 111.8
- C3-N4-C5: 105.2
- N4-C5-C6: 124.5
- N4-C5-C11: 110.1
- C6-C5-C11: 125.4
- C5-C6-O7: 122.4
- C5-C6-C8: 118.9
- O7-C6-C8: 118.6
- C6-C8-F9: 110.3
- C6-C8-F10: 109.9
- F9-C8-F10: 108.3